Distorted molecules, calculated positions (Å) and forces (kcal/mol/Å, ±0.2). Atoms in the order of the SMILES, hydrogens last

CO/C(C)=N\CC=O

Energy above the relaxed shape: 7.6 kcal/mol

atom,x (Å),y (Å),z (Å),Fx (kcal/mol/Å),Fy (kcal/mol/Å),Fz (kcal/mol/Å)
C1,-1.953,-0.693,0.069,30.0,-60.9,31.3
O2,-0.563,-0.493,0.548,-61.4,-53.7,-3.3
C3,-0.011,0.647,0.278,7.4,73.0,-2.9
C4,-0.883,1.880,0.116,-19.7,-21.3,16.7
N5,1.242,0.804,0.254,22.1,-11.9,7.4
C6,2.010,-0.432,0.389,-14.9,10.3,-21.5
C7,1.877,-1.287,-0.868,29.0,-23.1,42.1
O8,1.124,-1.121,-1.765,-22.8,9.3,-29.3
H9,-2.648,-0.081,0.596,-6.8,17.4,2.2
H10,-2.186,-1.769,0.378,9.6,34.2,-12.3
H11,-1.986,-0.635,-1.003,-0.9,7.1,-8.3
H12,-0.266,2.750,0.058,7.5,7.3,-4.2
H13,-1.497,1.760,-0.775,-0.5,6.1,-1.0
H14,-1.580,1.993,0.988,13.6,-3.8,-16.2
H15,1.708,-1.076,1.227,3.0,4.0,-1.7
H16,3.057,-0.175,0.469,7.1,-1.0,5.8
H17,2.544,-2.188,-0.827,-2.6,7.1,-4.6

C1=CC(Oc2ccccc2)C=C1

Energy above the relaxed shape: 8.3 kcal/mol

atom,x (Å),y (Å),z (Å),Fx (kcal/mol/Å),Fy (kcal/mol/Å),Fz (kcal/mol/Å)
C1,2.199,-0.780,1.918,-82.2,-8.8,-16.9
C2,1.391,-1.561,1.095,28.4,51.7,34.9
C3,-0.060,-1.259,1.365,12.5,-19.5,36.9
O4,-0.980,-1.242,0.318,6.5,13.3,-8.2
C5,-0.822,-0.256,-0.638,-51.4,-39.7,-6.9
C6,-1.824,-0.303,-1.641,-4.3,-33.8,16.2
C7,-1.805,0.580,-2.667,6.3,29.0,-13.5
C8,-0.833,1.597,-2.727,2.5,-27.6,28.8
C9,0.117,1.628,-1.724,13.7,15.2,-3.9
C10,0.134,0.687,-0.684,34.3,31.8,8.1
C11,0.000,-0.115,2.361,4.5,15.4,-4.9
C12,1.293,0.144,2.693,-8.1,-42.3,-29.0
H13,3.243,-0.805,2.011,26.6,-2.6,0.8
H14,1.728,-2.253,0.383,6.7,-20.8,-16.7
H15,-0.361,-2.134,2.002,-1.2,11.6,-10.6
H16,-2.582,-1.113,-1.647,15.3,15.3,7.7
H17,-2.569,0.549,-3.415,-6.2,-3.2,-7.8
H18,-0.807,2.282,-3.519,-0.9,20.0,-21.2
H19,0.901,2.404,-1.714,-12.0,-11.0,-2.5
H20,0.912,0.777,0.072,-7.2,-4.0,-4.6
H21,-0.896,0.391,2.731,10.3,-6.5,-2.3
H22,1.635,0.819,3.424,6.0,16.5,15.6

COC(=O)/C=C(/C)c1ccc([N+](=O)[O-])cc1

Energy above the relaxed shape: 81.4 kcal/mol

atom,x (Å),y (Å),z (Å),Fx (kcal/mol/Å),Fy (kcal/mol/Å),Fz (kcal/mol/Å)
C1,2.399,3.286,1.885,0.1,-0.2,0.2
O2,2.305,1.876,2.111,0.2,-1.2,-0.5
C3,1.524,1.224,1.228,-2.8,0.9,5.1
O4,0.953,1.776,0.321,1.6,1.1,-1.3
C5,1.508,-0.218,1.545,26.9,3.4,15.7
C6,0.754,-1.134,0.920,62.1,-8.3,108.7
C7,0.861,-2.588,1.274,-2.8,-4.6,-5.3
C8,-0.297,-0.666,0.258,55.1,-121.9,-265.0
C9,-0.080,-1.311,-1.423,-24.3,22.9,38.9
C10,-1.027,-1.061,-2.405,43.5,-16.2,24.9
C11,-2.151,-0.326,-2.066,-24.6,22.6,29.1
N12,-3.164,-0.065,-3.095,-1.4,0.6,1.8
O13,-2.965,-0.514,-4.214,1.5,-0.4,0.7
O14,-4.147,0.583,-2.770,-1.1,0.7,-0.2
C15,-2.354,0.168,-0.786,-8.3,-7.6,-51.5
C16,-1.393,-0.082,0.179,-110.2,87.7,92.3
H17,3.048,3.662,2.667,-0.2,0.1,-0.3
H18,2.823,3.483,0.903,0.0,0.1,0.0
H19,1.416,3.744,1.945,0.0,0.1,0.0
H20,2.185,-0.529,2.328,7.9,0.4,-5.2
H21,-0.103,-2.960,1.624,1.0,0.8,-0.3
H22,1.120,-3.171,0.390,0.2,-0.3,-0.3
H23,1.611,-2.760,2.043,0.4,2.2,-1.6
H24,0.804,-1.881,-1.671,3.3,0.4,3.4
H25,-0.911,-1.424,-3.415,1.4,-0.9,-0.7
H26,-3.244,0.736,-0.568,1.7,-0.6,1.7
H27,-1.523,0.304,1.180,-31.3,18.3,9.5

CN(C)C[C@@](N)(C#N)[C@H]1CO1

Energy above the relaxed shape: 9.5 kcal/mol

atom,x (Å),y (Å),z (Å),Fx (kcal/mol/Å),Fy (kcal/mol/Å),Fz (kcal/mol/Å)
C1,0.191,2.488,0.664,-41.9,-6.3,15.8
N2,-0.471,1.165,0.866,19.2,14.6,8.7
C3,-0.824,1.020,2.289,5.8,21.4,7.1
C4,0.438,0.108,0.455,-32.5,-34.6,4.5
C5,0.052,-0.450,-0.931,-11.9,-6.1,-2.2
N6,-1.376,-0.868,-0.893,51.2,-19.2,-6.5
C7,0.304,0.593,-1.970,-7.1,-0.2,-1.1
N8,0.416,1.426,-2.769,2.0,-5.3,4.4
C9,0.931,-1.657,-1.252,14.8,34.7,-9.5
C10,0.551,-2.982,-0.851,88.8,-11.1,-47.6
O11,0.457,-2.527,-2.243,-16.9,-10.8,7.7
H12,0.414,2.643,-0.370,12.7,-3.4,-11.1
H13,1.033,2.608,1.342,8.6,1.0,-2.5
H14,-0.560,3.254,0.901,5.6,-2.4,3.1
H15,-1.348,0.080,2.471,2.7,1.5,-3.5
H16,-1.523,1.859,2.533,15.3,-16.2,0.4
H17,0.090,1.069,2.972,-23.2,0.4,-16.2
H18,1.476,0.361,0.492,18.9,10.2,-1.0
H19,0.294,-0.755,1.136,2.2,8.5,-6.9
H20,-1.660,-1.151,-1.820,-3.4,2.6,-0.3
H21,-1.877,-0.091,-0.565,-22.7,27.1,7.5
H22,1.975,-1.391,-1.424,-1.8,-2.0,9.3
H23,1.357,-3.723,-0.740,-13.4,8.6,4.0
H24,-0.312,-3.112,-0.363,-73.1,-12.8,35.9

CC/C=C\OC[Si](C)(C)C

Energy above the relaxed shape: 12.1 kcal/mol

atom,x (Å),y (Å),z (Å),Fx (kcal/mol/Å),Fy (kcal/mol/Å),Fz (kcal/mol/Å)
C1,0.455,2.295,-3.439,-62.3,-44.3,0.2
C2,1.092,2.273,-2.051,-4.9,-3.3,-0.1
C3,0.176,2.826,-1.006,0.0,0.0,1.3
C4,-0.328,2.129,0.013,0.2,0.0,-0.4
O5,-0.012,0.821,0.229,-0.2,0.3,0.0
C6,-0.853,0.156,1.176,0.4,0.1,-0.2
Si7,-0.262,-1.632,1.313,-0.1,-0.1,-0.2
C8,1.496,-1.626,1.931,0.2,0.6,-0.2
C9,-1.393,-2.506,2.515,-0.3,0.1,0.5
C10,-0.359,-2.409,-0.378,0.1,0.2,-0.3
H11,1.146,1.925,-4.195,-3.6,-2.9,-0.2
H12,0.162,3.309,-3.716,-4.1,-2.5,0.0
H13,-0.618,1.550,-3.462,74.3,52.1,1.0
H14,2.014,2.859,-2.071,0.2,0.5,-1.3
H15,1.368,1.253,-1.784,0.1,0.3,-0.1
H16,-0.123,3.864,-1.076,0.0,0.1,-0.3
H17,-1.004,2.569,0.738,0.0,-0.1,-0.1
H18,-0.801,0.667,2.145,0.0,0.0,0.0
H19,-1.897,0.199,0.842,-0.1,0.0,0.0
H20,2.125,-1.028,1.270,-0.2,-0.3,0.4
H21,1.907,-2.636,1.969,0.0,-0.2,0.0
H22,1.561,-1.200,2.933,0.0,-0.1,-0.2
H23,-2.426,-2.498,2.164,0.1,0.0,0.0
H24,-1.097,-3.548,2.643,0.1,0.0,-0.1
H25,-1.369,-2.033,3.498,0.0,-0.2,-0.2
H26,-1.386,-2.425,-0.747,0.2,0.0,0.0
H27,0.242,-1.842,-1.090,-0.2,-0.2,0.2
H28,0.008,-3.436,-0.366,-0.1,0.1,0.1

COc1ccc(/C=C\CCl)cc1

Energy above the relaxed shape: 114.5 kcal/mol

atom,x (Å),y (Å),z (Å),Fx (kcal/mol/Å),Fy (kcal/mol/Å),Fz (kcal/mol/Å)
C1,-0.514,3.474,-1.637,-83.1,166.5,27.9
O2,-0.325,3.208,-0.311,-60.9,266.9,-43.5
C3,-0.020,2.092,-0.152,59.9,-273.0,207.8
C4,0.005,1.034,-0.930,32.7,-115.5,12.7
C5,0.345,-0.403,-0.402,-28.7,126.2,-52.8
C6,0.544,-0.592,0.890,-8.8,7.1,54.7
C7,0.887,-1.939,1.314,-11.4,-50.0,26.1
C8,0.390,-3.168,0.929,-18.2,70.4,-33.8
C9,-0.674,-3.302,-0.196,73.3,-17.4,76.2
Cl10,0.055,-3.790,-1.632,19.3,-14.9,-53.7
C11,0.378,0.536,1.940,-33.0,39.7,-302.5
C12,0.126,1.786,1.398,14.9,-85.8,-67.5
H13,-0.795,4.639,-1.815,12.2,-54.2,25.1
H14,0.293,3.443,-2.165,114.4,-26.9,-71.1
H15,-1.328,3.037,-2.038,-56.0,-51.0,-28.1
H16,-0.077,1.077,-1.955,-7.3,4.6,-47.2
H17,0.416,-1.090,-1.208,5.7,-19.7,-2.1
H18,1.537,-1.959,2.174,9.2,-4.4,4.0
H19,0.730,-4.095,1.312,10.7,-11.6,12.6
H20,-1.318,-4.018,0.141,-39.0,-52.5,12.6
H21,-1.235,-2.477,-0.288,-36.1,75.7,-15.1
H22,0.598,0.261,2.785,40.5,-48.4,212.2
H23,-0.062,2.550,2.019,-10.4,68.0,45.6

CN(C)C(=O)Cc1ccncc1

Energy above the relaxed shape: 22.7 kcal/mol

atom,x (Å),y (Å),z (Å),Fx (kcal/mol/Å),Fy (kcal/mol/Å),Fz (kcal/mol/Å)
C1,1.611,-0.456,1.112,-0.3,1.6,0.8
N2,0.879,-1.600,0.612,11.1,-3.8,0.5
C3,1.692,-2.646,0.021,55.2,-17.4,55.8
C4,-0.457,-1.601,0.352,-2.9,-1.7,0.5
O5,-1.001,-2.501,-0.272,0.4,-0.2,-0.2
C6,-1.276,-0.419,0.849,0.1,-0.3,0.2
C7,-1.092,0.792,-0.030,0.3,0.5,-0.3
C8,-1.103,0.677,-1.419,-0.2,-0.8,0.4
C9,-0.934,1.817,-2.192,0.3,0.3,-0.3
N10,-0.754,3.042,-1.688,-0.3,-0.2,-0.4
C11,-0.749,3.144,-0.358,0.2,0.4,0.2
C12,-0.909,2.064,0.502,-0.1,-0.2,-0.1
H13,0.970,0.199,1.691,-0.2,-0.1,-0.4
H14,2.414,-0.806,1.760,-0.2,-0.7,-0.5
H15,2.049,0.124,0.297,0.2,-0.2,0.1
H16,1.063,-3.503,-0.191,3.6,-2.1,4.5
H17,2.717,-3.005,0.927,-74.1,25.7,-66.2
H18,2.150,-2.303,-0.910,6.6,-1.0,5.4
H19,-2.312,-0.750,0.802,0.5,-0.1,0.1
H20,-1.048,-0.172,1.885,0.0,0.1,-0.3
H21,-1.243,-0.289,-1.888,0.0,0.3,0.0
H22,-0.939,1.746,-3.272,0.0,0.1,0.2
H23,-0.604,4.140,0.043,-0.1,-0.2,-0.1
H24,-0.890,2.219,1.573,0.0,-0.1,0.2